Calculated tautomeric equilibria (isolated molecules, 298.15 K, ±0.2 to 0.6 kcal/mol)

tautomer A: tautomer B | ΔH (A to B) (kcal/mol) | ΔG (A to B) (kcal/mol)
O=C1OCC([SiH3])C1C(F)(F)F: OC1=C(C(F)(F)F)C([SiH3])CO1 | 19.5 | 19.6
SC#CCS: S=C=CCS | -12.6 | -11.2
NCC(=O)C=CC(O)CCl: N=CC(O)C=CC(O)CCl | 10.1 | 10.8
NCC(=O)C=CC(O)CCl: NC=C(O)C=CC(O)CCl | 4.5 | 5.1
COCC(=O)N=Cc1ccccc1: COC=C(O)N=Cc1ccccc1 | 8.1 | 8.0
O=C(O)C1C=CCOO1: OC(O)=C1C=CCOO1 | 16.8 | 16.5
Cc1nc(Cc2ccccc2)co1: C=C1NC(Cc2ccccc2)=CO1 | 25.3 | 25.7
CC(=O)OCC(CCO)OC(C)=O: C=C(O)OC(CCO)COC(C)=O | 28.6 | 29.1
CC(=O)OCC(CCO)OC(C)=O: C=C(O)OCC(CCO)OC(C)=O | 29.0 | 28.5
CC(=O)OCC(CCO)OC(C)=O: C=C(O)OCC(CCO)OC(=C)O | 56.3 | 56.7
CC(=O)C(O)O: CC(O)=C(O)O | 11.9 | 11.9
CC(=O)C(O)O: C=C(O)C(O)O | 12.2 | 13.0
CC(=O)C(O)O: lactic acid (CC(O)C(=O)O) | -13.4 | -12.8